**Bond strengths, computed (gas phase, 298.15 K, some bonds left out, ±0.02 eV)**

**O=C(O)c1ccon1**

| bond | radicals formed | bond dissociation enthalpy (eV) |
| --- | --- | --- |
| C-C | O=[C]O + [c]1ccon1 | 4.646 |
| C-O | O=[C]c1ccon1 + [OH] | 4.763 |
| O-H | [O]C(=O)c1ccon1 + [H] | 4.841 |
| C-H | O=C(O)c1c[c]on1 + [H] | 5.198 |
| C-H | O=C(O)c1[c]con1 + [H] | 5.350 |

**C#Cc1cnc(C2CC2)nc1**

| bond | radicals formed | bond dissociation enthalpy (eV) |
| --- | --- | --- |
| C-H | C#Cc1cnc([C]2CC2)nc1 + [H] | 4.436 |
| C-H | C#Cc1[c]nc(C2CC2)nc1 + [H] | 4.640 |
| C-H | C#Cc1cnc(C2[CH]C2)nc1 + [H] | 4.731 |
| C-C | C#Cc1cn[c]nc1 + [CH]1CC1 | 4.970 |
| C-C | [C]#C + [c]1cnc(C2CC2)nc1 | 6.132 |

**C=CCC(O)CC(C)=O**

| bond | radicals formed | bond dissociation enthalpy (eV) |
| --- | --- | --- |
| C-C | [CH2]C=C + CC(=O)C[CH]O | 3.129 |
| C-C | C=CC[CH]O + [CH2]C(C)=O | 3.587 |
| C-C | C=CCC(O)C[C]=O + [CH3] | 3.723 |
| C-C | [CH2]C(O)CC=C + C[C]=O | 3.735 |
| C-H | C=C[CH]C(O)CC(C)=O + [H] | 3.747 |
| C-H | C=CC[C](O)CC(C)=O + [H] | 4.057 |
| C-H | C=CCC(O)[CH]C(C)=O + [H] | 4.100 |
| C-H | [CH2]C(=O)CC(O)CC=C + [H] | 4.179 |
| C-O | C=CC[CH]CC(C)=O + [OH] | 4.273 |
| C-C | [CH]=C + [CH2]C(O)CC(C)=O | 4.412 |
| C-H | C=[C]CC(O)CC(C)=O + [H] | 4.671 |
| O-H | C=CCC([O])CC(C)=O + [H] | 4.685 |
| C-H | [CH]=CCC(O)CC(C)=O + [H] | 4.821 |

**CC(=O)CP(=O)(O)O**

| bond | radicals formed | bond dissociation enthalpy (eV) |
| --- | --- | --- |
| C-C | C[C]=O + [CH2]P(=O)(O)O | 3.711 |
| C-C | [CH3] + O=[C]CP(=O)(O)O | 3.821 |
| C-P | [CH2]C(C)=O + O=[P](O)O | 3.826 |
| C-H | CC(=O)[CH]P(=O)(O)O + [H] | 4.156 |
| C-H | [CH2]C(=O)CP(=O)(O)O + [H] | 4.182 |
| O-H | CC(=O)CP([O])(=O)O + [H] | 5.012 |
| O-P | CC(=O)C[P](=O)O + [OH] | 5.293 |